# Heats of reaction (calculated, isolated molecules, 298.15 K, ±0.5 to 1 kcal/mol)

reaction: reaction enthalpy (kcal/mol)
COCNS(=O)(=O)c1cccc(C=O)c1 + methylamine (CN) → CN=Cc1cccc(S(=O)(=O)NCOC)c1 + water (O): -5.8
COCNS(=O)(=O)c1cccc(C=O)c1 + chlorine (ClCl) → COC(Cl)NS(=O)(=O)c1cccc(C=O)c1 + hydrogen chloride (Cl): -31.6
COCNS(=O)(=O)c1cccc(C=O)c1 + chlorine (ClCl) → COCNS(=O)(=O)c1ccc(Cl)c(C=O)c1 + hydrogen chloride (Cl): -27.4
COCNS(=O)(=O)c1cccc(C=O)c1 + methanol (CO) → COCNS(=O)(=O)c1cccc(C(O)OC)c1: -9.0
CSc1cc(C(C)(C)C)n[nH]1 + chlorine (ClCl) → CSc1[nH]nc(C(C)(C)C)c1Cl + hydrogen chloride (Cl): -26.9
CSc1cc(C(C)(C)C)n[nH]1 + chlorine (ClCl) → CSc1cc(C(C)(C)CCl)n[nH]1 + hydrogen chloride (Cl): -29.0
CSc1cc(C(C)(C)C)n[nH]1 + hydrogen peroxide (OO) → CS(=O)c1cc(C(C)(C)C)n[nH]1 + water (O): -49.5
CSc1cc(C(C)(C)C)n[nH]1 + methane (C) → isobutane (CC(C)C) + CSc1cc(C)n[nH]1: 5.1
C#CCC(CC(C)=O)OC(C)=O + hydroxylamine (NO) → C#CCC(CC(C)=NO)OC(C)=O + water (O): -11.1
C#CCC(CC(C)=O)OC(C)=O + methane (C) → C#CCC(C)OC(C)=O + acetone (CC(C)=O): 2.3
C#CCC(CC(C)=O)OC(C)=O + chlorine (ClCl) → C#CCC(CC(C)=O)OC(=O)CCl + hydrogen chloride (Cl): -22.9
C#CCC(CC(C)=O)OC(C)=O + hydrogen ([H][H]) → C=CCC(CC(C)=O)OC(C)=O: -40.2
CC(=O)c1nc(S)c[nH]1 + chlorine (ClCl) → O=C(CCl)c1nc(S)c[nH]1 + hydrogen chloride (Cl): -23.6
CC(=O)c1nc(S)c[nH]1 + chlorine (ClCl) → CC(=O)c1nc(S)c(Cl)[nH]1 + hydrogen chloride (Cl): -25.7
CC(=O)c1nc(S)c[nH]1 + hydrogen ([H][H]) → CC(O)c1nc(S)c[nH]1: -11.1
CC(=O)c1cccc(OCS(C)(=O)=O)c1 + chlorine (ClCl) → CS(=O)(=O)COc1cccc(C(=O)CCl)c1 + hydrogen chloride (Cl): -23.3
CC(=O)c1cccc(OCS(C)(=O)=O)c1 + chlorine (ClCl) → CC(=O)c1cccc(OCS(=O)(=O)CCl)c1 + hydrogen chloride (Cl): -22.0
CC(=O)c1cccc(OCS(C)(=O)=O)c1 + nitric acid (O[N+](=O)[O-]) → CC(=O)c1cc(OCS(C)(=O)=O)cc([N+](=O)[O-])c1 + water (O): -27.8
CC(=O)c1cccc(OCS(C)(=O)=O)c1 + methylamine (CN) → CN=C(C)c1cccc(OCS(C)(=O)=O)c1 + water (O): 0.0
CCc1cccc(NC(=O)CC=O)c1 + chlorine (ClCl) → CC(Cl)c1cccc(NC(=O)CC=O)c1 + hydrogen chloride (Cl): -30.2
CCc1cccc(NC(=O)CC=O)c1 + chlorine (ClCl) → O=CCC(=O)Nc1cccc(CCCl)c1 + hydrogen chloride (Cl): -29.0
CCc1cccc(NC(=O)CC=O)c1 + hydrogen cyanide (C#N) → CCc1cccc(NC(=O)CC(O)C#N)c1: -14.7
CCc1cccc(NC(=O)CC=O)c1 + chlorine (ClCl) → CCc1cccc(NC(=O)CC=O)c1Cl + hydrogen chloride (Cl): -29.5
Nc1ccc(CC(C(=O)O)C(F)(F)F)cc1 + methane (C) → CC(C(=O)O)C(F)(F)F + Cc1ccc(N)cc1: 3.8
Nc1ccc(CC(C(=O)O)C(F)(F)F)cc1 + nitric acid (O[N+](=O)[O-]) → Nc1ccc(CC(C(=O)O)C(F)(F)F)cc1[N+](=O)[O-] + water (O): -31.6
Nc1ccc(CC(C(=O)O)C(F)(F)F)cc1 + methylamine (CN) → CNC(=O)C(Cc1ccc(N)cc1)C(F)(F)F + water (O): -8.6
Nc1ccc(CC(C(=O)O)C(F)(F)F)cc1 + chlorine (ClCl) → Nc1ccc(C(Cl)C(C(=O)O)C(F)(F)F)cc1 + hydrogen chloride (Cl): -26.1
O=Cc1nc[nH]n1 + hydrogen ([H][H]) → OCc1nc[nH]n1: -19.8
O=Cc1nc[nH]n1 + nitric acid (O[N+](=O)[O-]) → O=Cc1n[nH]c([N+](=O)[O-])n1 + water (O): -20.4
O=Cc1nc[nH]n1 + methanol (CO) → COC(O)c1nc[nH]n1: -12.6